Conformers, computed (gas phase, atoms numbered as in the SMILES, hydrogens last, machine-learned potential, ±0.004 eV)

CS(=O)(=O)/C=C/C=C\C=O:

{"conformer": "1", "shape": "C1-S2-C5-C6 -114°; C5-C6-C7-C8 -180°; C7-C8-C9-O10 179°", "energy_above_the_lowest_ev": 0.000}
{"conformer": "2", "shape": "C1-S2-C5-C6 -109°; C5-C6-C7-C8 -177°; C7-C8-C9-O10 12°", "energy_above_the_lowest_ev": 0.051}
{"conformer": "3", "shape": "C1-S2-C5-C6 -117°; C5-C6-C7-C8 44°; C7-C8-C9-O10 -171°", "energy_above_the_lowest_ev": 0.118}
{"conformer": "4", "shape": "C1-S2-C5-C6 -114°; C5-C6-C7-C8 -46°; C7-C8-C9-O10 171°", "energy_above_the_lowest_ev": 0.122}

18
CS(=O)(=O)/C=C/C=C\C=O conformer 1, 0.000 eV
C 2.2965 -0.4611 -2.1722
S 2.1629 -0.4722 -0.4127
O 2.9869 -1.5328 0.0836
O 2.3387 0.8710 0.0546
C 0.4917 -0.9329 -0.1346
C -0.3594 -0.0652 0.4252
C -1.7309 -0.4249 0.7382
C -2.6512 0.3859 1.2953
C -2.4207 1.7833 1.6903
O -3.2979 2.4675 2.1715
H 1.6395 0.3033 -2.5759
H 2.0483 -1.4471 -2.5550
H 3.3367 -0.2264 -2.3883
H 0.2370 -1.9556 -0.3815
H 0.0116 0.9255 0.6514
H -2.0231 -1.4390 0.4922
H -3.6525 0.0210 1.4815
H -1.4140 2.1995 1.5365

18
CS(=O)(=O)/C=C/C=C\C=O conformer 2, 0.051 eV
C -2.1684 -0.4955 -2.2464
S -1.9791 0.6706 -0.9341
O -2.5510 0.1017 0.2482
O -2.4124 1.9484 -1.4170
C -0.2384 0.7656 -0.7241
C 0.3512 0.2492 0.3617
C 1.7801 0.3998 0.5743
C 2.4923 -0.1158 1.5951
C 1.9627 -0.9547 2.6902
O 0.8617 -1.4596 2.7170
H -1.7986 -1.4621 -1.9177
H -1.6348 -0.1378 -3.1227
H -3.2364 -0.5413 -2.4494
H 0.2901 1.3114 -1.4959
H -0.2411 -0.2772 1.0970
H 2.3088 1.0023 -0.1555
H 3.5499 0.1069 1.6527
H 2.6634 -1.1120 3.5266

18
CS(=O)(=O)/C=C/C=C\C=O conformer 3, 0.118 eV
C -1.9211 2.2338 -0.8665
S -1.4593 0.5878 -1.3018
O -0.8258 0.6261 -2.5862
O -2.5884 -0.2624 -1.0695
C -0.2470 0.1742 -0.0996
C 1.0063 -0.0883 -0.4785
C 2.0760 -0.5100 0.4260
C 1.9814 -1.4244 1.4066
C 0.8012 -2.2650 1.6735
O 0.7156 -2.9552 2.6667
H -2.7162 2.5109 -1.5555
H -2.2910 2.2412 0.1550
H -1.0635 2.8886 -0.9875
H -0.6007 0.1081 0.9210
H 1.2575 0.0595 -1.5232
H 3.0353 -0.0328 0.2634
H 2.8347 -1.6237 2.0414
H 0.0050 -2.2684 0.9148

18
CS(=O)(=O)/C=C/C=C\C=O conformer 4, 0.122 eV
C 1.6083 -2.1709 0.5702
S 1.7692 -0.5215 1.1779
O 2.8531 0.1063 0.4825
O 1.7520 -0.5752 2.6086
C 0.2700 0.2396 0.6631
C 0.2978 1.2280 -0.2343
C -0.8747 1.9877 -0.6722
C -2.0712 1.4841 -1.0207
C -2.3791 0.0498 -1.1307
O -3.5055 -0.3643 -1.3008
H 0.7102 -2.6184 0.9880
H 1.5786 -2.1492 -0.5151
H 2.4897 -2.7044 0.9197
H -0.6220 -0.0894 1.1801
H 1.2663 1.5316 -0.6172
H -0.7368 3.0614 -0.7242
H -2.8796 2.1498 -1.2927
H -1.5264 -0.6450 -1.0824

CS(=O)(=O)/C=C\C=C/C=O:

{"conformer": "1", "shape": "C1-S2-C5-C6 -101°; C5-C6-C7-C8 177°; C7-C8-C9-O10 -9°", "energy_above_the_lowest_ev": 0.000}
{"conformer": "2", "shape": "C1-S2-C5-C6 -102°; C5-C6-C7-C8 177°; C7-C8-C9-O10 -179°", "energy_above_the_lowest_ev": 0.010}
{"conformer": "3", "shape": "C1-S2-C5-C6 -180°; C5-C6-C7-C8 180°; C7-C8-C9-O10 -1°", "energy_above_the_lowest_ev": 0.058}

18
CS(=O)(=O)/C=C\C=C/C=O conformer 1, 0.000 eV
C -2.9576 -0.2008 -0.0630
S -1.8354 0.6507 1.0020
O -1.3086 -0.3043 1.9329
O -2.4902 1.8317 1.4782
C -0.5806 1.1916 -0.1079
C 0.6322 0.6489 -0.3108
C 1.1810 -0.5267 0.3449
C 2.3839 -1.0659 0.0573
C 3.3545 -0.5971 -0.9518
O 3.1547 0.2580 -1.7893
H -3.2835 0.4726 -0.8508
H -2.4660 -1.0806 -0.4681
H -3.8009 -0.4844 0.5633
H -0.8814 2.0812 -0.6456
H 1.2690 1.1315 -1.0392
H 0.5878 -0.9802 1.1247
H 2.7064 -1.9266 0.6291
H 4.3346 -1.0997 -0.9059

18
CS(=O)(=O)/C=C\C=C/C=O conformer 2, 0.010 eV
C 2.8728 0.7194 0.2219
S 1.3907 1.4987 0.7823
O 1.6923 2.2088 1.9879
O 0.8077 2.1842 -0.3330
C 0.3902 0.1279 1.2537
C -0.6296 -0.4186 0.5711
C -1.1371 -0.0195 -0.7316
C -2.1286 -0.6539 -1.3908
C -2.8598 -1.8383 -0.9207
O -3.7243 -2.3691 -1.5849
H 2.6496 0.1204 -0.6563
H 3.5551 1.5292 -0.0284
H 3.2842 0.1144 1.0249
H 0.6727 -0.2592 2.2237
H -1.1160 -1.2516 1.0616
H -0.6789 0.8448 -1.1881
H -2.4406 -0.2926 -2.3618
H -2.6006 -2.2451 0.0686

18
CS(=O)(=O)/C=C\C=C/C=O conformer 3, 0.058 eV
C 1.6367 -1.5628 -2.5269
S 0.2562 -1.1064 -1.5276
O -0.6550 -0.3521 -2.3381
O -0.2159 -2.2787 -0.8500
C 1.0000 -0.0253 -0.3480
C 0.3186 0.5718 0.6414
C -1.1066 0.4037 0.8637
C -1.8119 0.9926 1.8510
C -1.2911 1.9067 2.8860
O -0.1360 2.2568 3.0118
H 1.2393 -2.2413 -3.2781
H 2.0466 -0.6745 -2.9990
H 2.3737 -2.0706 -1.9113
H 2.0624 0.1310 -0.4761
H 0.8534 1.2198 1.3197
H -1.6421 -0.2438 0.1814
H -2.8736 0.7920 1.9127
H -2.0548 2.2810 3.5873

C=C[C@H]1O[C@H]1SC:

{"conformer": "1", "shape": "C1-C2-C3-O4 143°; O4-C5-S6-C7 -80°", "energy_above_the_lowest_ev": 0.000}
{"conformer": "2", "shape": "C1-C2-C3-O4 1°; O4-C5-S6-C7 -87°", "energy_above_the_lowest_ev": 0.047}
{"conformer": "3", "shape": "C1-C2-C3-O4 140°; O4-C5-S6-C7 152°", "energy_above_the_lowest_ev": 0.069}
{"conformer": "4", "shape": "C1-C2-C3-O4 -4°; O4-C5-S6-C7 164°", "energy_above_the_lowest_ev": 0.119}

15
C=C[C@H]1O[C@H]1SC conformer 1, 0.000 eV
C -0.0089 0.2534 -3.0790
C 0.0603 -0.1777 -1.8202
C -0.8330 0.3389 -0.7691
O -1.2927 -0.6046 0.2148
C -0.4265 0.4455 0.6384
S 1.2186 0.0414 1.1486
C 0.8190 -0.5281 2.8124
H -0.7366 0.9959 -3.3794
H 0.6622 -0.1205 -3.8375
H 0.7813 -0.9261 -1.5207
H -1.5997 1.0274 -1.1095
H -0.9167 1.1886 1.2589
H 1.7562 -0.8049 3.2880
H 0.1669 -1.3961 2.7668
H 0.3496 0.2667 3.3876

15
C=C[C@H]1O[C@H]1SC conformer 2, 0.047 eV
C 1.4346 -1.8409 0.9369
C 0.8995 -0.8663 1.6677
C 0.7386 0.5257 1.1902
O 1.1566 0.8238 -0.1427
C -0.2367 0.9221 0.1638
S -1.3589 -0.2464 -0.5413
C -1.6691 0.6263 -2.0900
H 1.7683 -1.6508 -0.0726
H 1.5393 -2.8388 1.3348
H 0.5690 -1.0517 2.6827
H 1.0034 1.2920 1.9124
H -0.6077 1.9422 0.1719
H -0.7655 0.6681 -2.6920
H -2.0405 1.6309 -1.8984
H -2.4311 0.0636 -2.6233

15
C=C[C@H]1O[C@H]1SC conformer 3, 0.069 eV
C -1.9869 0.9386 1.2553
C -0.8921 0.1869 1.1386
C 0.4280 0.7738 0.8649
O 1.5535 0.2031 1.5623
C 1.4968 0.0438 0.1595
S 1.2766 -1.6255 -0.4275
C 0.4406 -1.2048 -1.9697
H -2.9550 0.4993 1.4433
H -1.9382 2.0161 1.1650
H -0.9314 -0.8895 1.2380
H 0.4603 1.8573 0.8107
H 2.2342 0.6215 -0.3894
H -0.4989 -0.6958 -1.7652
H 0.2394 -2.1404 -2.4848
H 1.0730 -0.5845 -2.6010

15
C=C[C@H]1O[C@H]1SC conformer 4, 0.119 eV
C -1.1544 2.0466 0.3061
C -0.2229 1.3658 0.9699
C -0.3454 -0.0574 1.3351
O -1.5723 -0.7272 1.0231
C -0.4093 -1.1583 0.3455
S -0.4107 -0.8929 -1.4116
C 1.3592 -1.1218 -1.6642
H -1.0106 3.0878 0.0601
H -2.0759 1.5708 0.0040
H 0.6943 1.8487 1.2850
H 0.0507 -0.3271 2.3093
H -0.0420 -2.1356 0.6465
H 1.9243 -0.3415 -1.1594
H 1.5364 -1.0564 -2.7345
H 1.6785 -2.1015 -1.3148

C=C[C@H]1O[C@@H]1SC:

{"conformer": "1", "shape": "C1-C2-C3-O4 142°; O4-C5-S6-C7 78°", "energy_above_the_lowest_ev": 0.000}
{"conformer": "2", "shape": "C1-C2-C3-O4 1°; O4-C5-S6-C7 79°", "energy_above_the_lowest_ev": 0.018}
{"conformer": "3", "shape": "C1-C2-C3-O4 143°; O4-C5-S6-C7 -166°", "energy_above_the_lowest_ev": 0.084}
{"conformer": "4", "shape": "C1-C2-C3-O4 -2°; O4-C5-S6-C7 -169°", "energy_above_the_lowest_ev": 0.097}

15
C=C[C@H]1O[C@@H]1SC conformer 1, 0.000 eV
C 1.4715 -2.8748 0.3320
C 0.5091 -2.0345 -0.0454
C 0.7160 -0.5806 -0.1347
O 0.0798 0.0900 -1.2368
C -0.3844 0.3634 0.0826
S -0.0361 1.9495 0.7806
C -1.3083 2.8929 -0.0817
H 2.4607 -2.5147 0.5815
H 1.2950 -3.9374 0.4032
H -0.4780 -2.3963 -0.3060
H 1.7190 -0.2231 0.0735
H -1.3765 -0.0264 0.2861
H -2.2994 2.5199 0.1660
H -1.2228 3.9229 0.2541
H -1.1456 2.8491 -1.1551

15
C=C[C@H]1O[C@@H]1SC conformer 2, 0.018 eV
C 0.1430 2.2326 1.7594
C 0.8200 1.9862 0.6397
C 1.0485 0.6224 0.1140
O 0.4875 -0.4608 0.8551
C -0.0519 -0.1789 -0.4373
S 0.2611 -1.3261 -1.7432
C -0.9846 -2.5555 -1.3070
H -0.0080 3.2435 2.1066
H -0.2631 1.4206 2.3454
H 1.2444 2.7950 0.0578
H 2.0385 0.4143 -0.2787
H -1.0523 0.2395 -0.4054
H -1.9796 -2.1165 -1.3235
H -0.7725 -2.9747 -0.3273
H -0.9309 -3.3416 -2.0555

15
C=C[C@H]1O[C@@H]1SC conformer 3, 0.084 eV
C 2.3650 0.2994 -1.5220
C 1.6801 -0.4844 -0.6899
C 0.2199 -0.6381 -0.7606
O -0.2865 -1.9625 -0.4889
C -0.5779 -0.9392 0.4374
S -2.2983 -0.4879 0.5386
C -2.0733 1.0557 1.4431
H 3.4359 0.4080 -1.4393
H 1.8657 0.8523 -2.3063
H 2.1837 -1.0491 0.0855
H -0.2915 -0.1335 -1.5728
H -0.0720 -1.0281 1.3951
H -1.5957 0.8774 2.4040
H -3.0654 1.4649 1.6150
H -1.4898 1.7654 0.8611

15
C=C[C@H]1O[C@@H]1SC conformer 4, 0.097 eV
C -1.8075 -1.2619 1.7163
C -1.6998 -0.2397 0.8690
C -0.4888 0.5996 0.7593
O 0.5833 0.2918 1.6595
C 0.7919 0.0428 0.2851
S 2.0441 1.0566 -0.4707
C 1.6927 0.6104 -2.1819
H -2.7058 -1.8589 1.7569
H -0.9971 -1.5048 2.3888
H -2.5169 0.0194 0.2066
H -0.6332 1.6626 0.6023
H 0.8182 -1.0083 0.0094
H 0.7045 0.9533 -2.4795
H 2.4415 1.1023 -2.7969
H 1.7729 -0.4652 -2.3241